## Acidities, calculated (isolated molecules, 298.15 K, ±0.5 kcal/mol)

### CC(=O)Oc1ccnc(C)n1

ion formed,atom,deprotonation enthalpy (kcal/mol)
[CH2-]C(=O)Oc1ccnc(C)n1,C,353.1

### CC(=O)Oc1ccnc(C=O)n1

ion formed,atom,deprotonation enthalpy (kcal/mol)
[CH2-]C(=O)Oc1ccnc(C=O)n1,C,346.5

### CC(=O)Oc1ccnc(CCO)n1

ion formed,atom,deprotonation enthalpy (kcal/mol)
[CH2-]C(=O)Oc1ccnc(CCO)n1,C,348.4
CC(=O)Oc1ccnc(CC[O-])n1,O,373.0

### CC(=O)Oc1ccnc(P(C)C)n1

ion formed,atom,deprotonation enthalpy (kcal/mol)
[CH2-]C(=O)Oc1ccnc(P(C)C)n1,C,351.1

### CC(=O)Oc1ccncn1

ion formed,atom,deprotonation enthalpy (kcal/mol)
[CH2-]C(=O)Oc1ccncn1,C,352.0

### CC(=O)Oc1nccc(C(=O)O)n1

ion formed,atom,deprotonation enthalpy (kcal/mol)
CC(=O)Oc1nccc(C(=O)[O-])n1,O,331.8

### CC(=O)Oc1nccc(C(C)=O)n1

ion formed,atom,deprotonation enthalpy (kcal/mol)
[CH2-]C(=O)c1ccnc(OC(C)=O)n1,C,350.5
[CH2-]C(=O)Oc1nccc(C(C)=O)n1,C,355.0

### CC(=O)Oc1nccc(C=O)n1

ion formed,atom,deprotonation enthalpy (kcal/mol)
[CH2-]C(=O)Oc1nccc(C=O)n1,C,355.2

### CC(=O)Oc1nccc(CO)n1

ion formed,atom,deprotonation enthalpy (kcal/mol)
[CH2-]C(=O)Oc1nccc(CO)n1,C,356.0
CC(=O)Oc1nccc(C[O-])n1,O,359.2

### CC(=O)Oc1nccc(F)n1

ion formed,atom,deprotonation enthalpy (kcal/mol)
[CH2-]C(=O)Oc1nccc(F)n1,C,356.5